Electron affinities of radicals (computed, gas phase, 298.15 K, ±2 kJ/mol)

radical: anion; electron affinity (kJ/mol)
CC(=O)OCCC([NH])CO: CC(=O)OCCC([NH-])CO; 163.3
CC(=O)[CH]C1C2C(C)C12: CC(=O)[CH-]C1C2C(C)C12; 176.4
[CH2]C(=O)CC1C2C(C)C12: [CH2-]C(=O)CC1C2C(C)C12; 183.9
CC(C)c1ccc(O[O])cc1: CC(C)c1ccc(O[O-])cc1; 188.0
[CH2]C(=O)OCCC(N)CO: [CH2-]C(=O)OCCC(N)CO; 201.3
CC(=O)OCCC(N)C[O]: CC(=O)OCCC(N)C[O-]; 212.9
[CH2]S(=O)(=O)c1cc(F)cc(C(N)=O)c1: [CH2-]S(=O)(=O)c1cc(F)cc(C(N)=O)c1; 267.3
CS(=O)(=O)c1cc(F)cc(C([NH])=O)c1: CS(=O)(=O)c1cc(F)cc(C([NH-])=O)c1; 350.2